Computed positions (Å), displacements from the relaxed shape (Å), forces (eV/Å, ±0.009) and work on the way back, half of force times distance (eV), a distorted molecule. Atoms in the order of the SMILES, hydrogens last

C[S@](=O)/C=C(/O)C[SiH3]

C1: at (1.456, 1.529, -1.761); moved by (0.134, -0.018, 0.044); force (-5.106, -1.515, -3.852); work (0.413)
S2: at (1.449, -0.214, -1.485); moved by (0.075, -0.031, -0.164); force (-4.945, 9.274, 20.086); work (1.976)
O3: at (1.799, -0.805, -2.551); moved by (0.008, 0.123, -0.019); force (5.079, -9.756, -18.250); work (0.406)
C4: at (-0.287, -0.315, -1.109); moved by (0.071, 0.078, 0.020); force (-3.273, -0.463, -1.887); work (0.153)
C5: at (-0.958, -0.776, -0.013); moved by (-0.065, 0.104, -0.016); force (5.863, 0.068, 0.021); work (0.187)
O6: at (-2.210, -1.083, 0.060); moved by (0.014, 0.037, -0.070); force (1.562, -2.147, 7.237); work (0.282)
C7: at (-0.141, -1.102, 1.233); moved by (0.036, 0.070, -0.040); force (-3.381, -1.365, 0.130); work (0.111)
Si8: at (-0.434, 0.144, 2.519); moved by (-0.091, -0.091, 0.006); force (3.604, 2.277, 0.789); work (0.265)
H9: at (1.010, 2.148, -1.055); moved by (0.059, 0.006, -0.082); force (-0.837, 0.684, 1.422); work (0.081)
H10: at (0.797, 1.578, -2.811); moved by (0.118, -0.068, -0.133); force (1.338, 0.212, 2.526); work (0.096)
H11: at (2.338, 1.866, -2.055); moved by (-0.002, 0.034, 0.002); force (4.235, 1.180, -0.940); work (-0.015)
H12: at (-1.025, -0.274, -2.002); moved by (-0.064, -0.067, 0.010); force (1.447, 0.326, 0.831); work (0.053)
H13: at (-2.605, -0.876, -0.664); moved by (0.058, 0.049, 0.039); force (-4.146, 1.989, -7.222); work (0.212)
H14: at (-0.636, -2.015, 1.658); moved by (-0.042, 0.068, -0.047); force (0.711, 0.282, -0.423); work (-0.005)
H15: at (0.884, -1.262, 1.048); moved by (0.000, 0.067, -0.036); force (1.081, -0.109, -0.368); work (-0.003)
H16: at (-1.746, 0.464, 2.844); moved by (0.015, -0.047, 0.042); force (-1.878, 0.158, 0.229); work (0.013)
H17: at (0.339, -0.099, 3.829); moved by (-0.014, 0.034, 0.069); force (-0.585, -0.164, -0.840); work (0.028)
H18: at (0.271, 1.435, 1.953); moved by (-0.011, -0.008, 0.013); force (-0.772, -0.933, 0.511); work (-0.011)

Sum of the work: 4.244 eV. Energy above the relaxed shape: 3.765 eV